**Tautomers, computed (isolated molecules, 298.15 K, ±1 to 3 kJ/mol)**

| tautomer A | tautomer B | ΔH (A to B) (kJ/mol) | ΔG (A to B) (kJ/mol) | B at equilibrium (%) |
| --- | --- | --- | --- | --- |
| NC=CCO | N=CCCO | -14 | -12 | >99 |
| COCNC(=O)C(CS(C)(=O)=O)C(=O)O | COCNC(=O)C(CS(C)(=O)=O)=C(O)O | 23 | 26 | <1 |
| COCNC(=O)C(CS(C)(=O)=O)C(=O)O | COCNC(O)=C(CS(C)(=O)=O)C(=O)O | 30 | 33 | <1 |
| COCNC(=O)C(CS(C)(=O)=O)C(=O)O | COCN=C(O)C(CS(C)(=O)=O)=C(O)O | 80 | 84 | <1 |
| COCNC(=O)C(CS(C)(=O)=O)C(=O)O | COCN=C(O)C(CS(C)(=O)=O)C(=O)O | 56 | 57 | <1 |
| CCc1cc(C(C)C)nc(CO)n1 | CCC1=CC(=C(C)C)N=C(CO)N1 | 83 | 79 | <1 |
| CCc1cc(C(C)C)nc(CO)n1 | CC=C1C=C(C(C)C)NC(CO)=N1 | 84 | 82 | <1 |
| CCc1cc(C(C)C)nc(CO)n1 | CC=C1C=C(C(C)C)N=C(CO)N1 | 72 | 70 | <1 |
| CCc1cc(C(C)C)nc(CO)n1 | CCC1=CC(=C(C)C)NC(CO)=N1 | 75 | 71 | <1 |